**Computed proton affinities of O=C(O)CNC(=O)OCC1CC1 (gas phase, 298.15 K, from a machine-learned potential, ±2 kJ/mol)**

ion formed                atom  proton affinity (kJ/mol)
O=C(O)CNC(=[OH+])OCC1CC1  O     894.0